# Vibrations (computed, gas phase, harmonic)

## OCC[C@H]1S[C@@H](Cl)C[C@H]2CCCC[C@H]21, C11H19ClOS

Frequencies (harmonic, cm-1): 56, 76, 84, 115, 133, 171, 182, 206, 227, 258, 268, 295, 313, 335, 359, 384, 423, 458, 488, 583, 608, 621, 691, 745, 771, 785, 807, 838, 866, 914, 924, 940, 976, 993, 1008, 1048, 1055, 1065, 1072, 1089, 1108, 1115, 1123, 1141, 1165, 1179, 1196, 1218, 1233, 1248, 1277, 1285, 1294, 1314, 1323, 1333, 1345, 1351, 1361, 1368, 1380, 1386, 1392, 1401, 1406, 1420, 1431, 1482, 1487, 1489, 1497, 1502, 1513, 1524, 2976, 2995, 3012, 3016, 3022, 3028, 3032, 3033, 3038, 3040, 3068, 3073, 3073, 3077, 3082, 3091, 3105, 3136, 3840
Zero-point energy: 761.2 kJ/mol
Entropy at 298.15 K (vibrations below 60 cm^-1 counted as 60): 496.8 J/(mol K)
Rotational constants (GHz): 0.564, 0.458, 0.284

## OCC[C@H]1S[C@H](F)OC[C@H]1O, C6H11FO3S

Frequencies (harmonic, cm-1): 61, 83, 134, 165, 205, 218, 257, 286, 349, 388, 411, 414, 463, 480, 578, 634, 667, 713, 740, 801, 829, 873, 927, 947, 984, 1010, 1043, 1068, 1088, 1133, 1141, 1176, 1202, 1234, 1269, 1285, 1314, 1330, 1343, 1366, 1378, 1398, 1413, 1418, 1433, 1460, 1472, 1503, 1510, 3007, 3028, 3054, 3061, 3072, 3079, 3097, 3131, 3147, 3730, 3757
Zero-point energy: 471.1 kJ/mol
Entropy at 298.15 K (vibrations below 60 cm^-1 counted as 60): 426.2 J/(mol K)
Rotational constants (GHz): 1.765, 0.699, 0.593

## OCC[C@H]1S[C@H](F)OC[C@@H]1O, C6H11FO3S

Frequencies (harmonic, cm-1): 48, 89, 128, 171, 179, 216, 243, 291, 344, 366, 376, 441, 453, 474, 499, 516, 545, 638, 776, 796, 840, 883, 934, 974, 1022, 1043, 1076, 1108, 1113, 1124, 1146, 1162, 1206, 1236, 1268, 1274, 1310, 1326, 1336, 1364, 1383, 1388, 1400, 1411, 1434, 1441, 1481, 1498, 1514, 3002, 3022, 3028, 3036, 3060, 3066, 3089, 3104, 3144, 3772, 3779
Zero-point energy: 468.8 kJ/mol
Entropy at 298.15 K (vibrations below 60 cm^-1 counted as 60): 431.2 J/(mol K)
Rotational constants (GHz): 1.203, 0.837, 0.618